# Computed reaction energies (isolated molecules, 298.15 K, ±0.8 kcal/mol)

reaction,type,heat of reaction (kcal/mol),ΔG (kcal/mol)
COC(=O)c1cc(C(C)C)ccn1 + O[N+](=O)[O-] -> COC(=O)c1cc(C(C)C)c([N+](=O)[O-])cn1 + O,nitration of the aromatic ring with nitric acid,-25.3,-23.7
COC(=O)c1cc(C(C)C)ccn1 + ClCl -> COC(=O)c1cc(C(C)C)cc(Cl)n1 + Cl,chlorination of the aromatic ring,-30.8,-30.2
COC(=O)c1cc(C(C)C)ccn1 + O[N+](=O)[O-] -> COC(=O)c1nccc(C(C)C)c1[N+](=O)[O-] + O,nitration of the aromatic ring with nitric acid,-21.5,-19.9
COC(=O)c1cc(C(C)C)ccn1 + C -> CC + CCc1ccnc(C(=O)OC)c1,exchange of groups with methane,4.0,2.8
COC(=O)c1cc(C(C)C)ccn1 + O -> CC(C)c1ccnc(C(=O)O)c1 + CO,hydrolysis of the C(=O)-O bond,1.1,0.2
COC(=O)c1cc(C(C)C)ccn1 + ClCl -> COC(=O)c1cc(C(C)C)c(Cl)cn1 + Cl,chlorination of the aromatic ring,-28.3,-27.7
COC(=O)c1cc(C(C)C)ccn1 + ClCl -> COC(=O)c1cc(C(C)(C)Cl)ccn1 + Cl,chlorination of a saturated carbon,-30.5,-29.1